# Conformers (calculated, gas phase, atoms numbered as in the SMILES, hydrogens last, ±0.4 kJ/mol)

## C#CC(=C)O[C@@H](C[C@]1(S)CC[C@@H]1NC)OCC

{"conformer": "1", "shape": "C2-C3-O5-C6 -166°; C3-O5-C6-C7 130°; O5-C6-C7-C8 -59°; C6-C7-C8-S9 -55°; C7-C8-S9-H24 78°", "energy_above_the_lowest_kj_per_mol": 0.0}
{"conformer": "2", "shape": "C2-C3-O5-C6 176°; C3-O5-C6-C7 87°; O5-C6-C7-C8 -172°; C6-C7-C8-S9 -69°; C7-C8-S9-H24 31°", "energy_above_the_lowest_kj_per_mol": 5.3}
{"conformer": "3", "shape": "C2-C3-O5-C6 178°; C3-O5-C6-C7 87°; O5-C6-C7-C8 -165°; C6-C7-C8-S9 63°; C7-C8-S9-H24 54°", "energy_above_the_lowest_kj_per_mol": 7.1}
{"conformer": "4", "shape": "C2-C3-O5-C6 36°; C3-O5-C6-C7 76°; O5-C6-C7-C8 -172°; C6-C7-C8-S9 55°; C7-C8-S9-H24 39°", "energy_above_the_lowest_kj_per_mol": 8.1}
{"conformer": "5", "shape": "C2-C3-O5-C6 60°; C3-O5-C6-C7 90°; O5-C6-C7-C8 -154°; C6-C7-C8-S9 -46°; C7-C8-S9-H24 -36°", "energy_above_the_lowest_kj_per_mol": 9.0}

## C#CC(=C)O[C@@H](C[C@]1(S)CC[C@H]1NC)OCC

{"conformer": "1", "shape": "C2-C3-O5-C6 -167°; C3-O5-C6-C7 164°; O5-C6-C7-C8 -75°; C6-C7-C8-S9 -175°; C7-C8-S9-H24 -177°", "energy_above_the_lowest_kj_per_mol": 0.0}
{"conformer": "2", "shape": "C2-C3-O5-C6 -32°; C3-O5-C6-C7 177°; O5-C6-C7-C8 -67°; C6-C7-C8-S9 -53°; C7-C8-S9-H24 -172°", "energy_above_the_lowest_kj_per_mol": 0.3}
{"conformer": "3", "shape": "C2-C3-O5-C6 172°; C3-O5-C6-C7 86°; O5-C6-C7-C8 -163°; C6-C7-C8-S9 -176°; C7-C8-S9-H24 61°", "energy_above_the_lowest_kj_per_mol": 0.4}
{"conformer": "4", "shape": "C2-C3-O5-C6 -34°; C3-O5-C6-C7 177°; O5-C6-C7-C8 -82°; C6-C7-C8-S9 174°; C7-C8-S9-H24 58°", "energy_above_the_lowest_kj_per_mol": 1.5}
{"conformer": "5", "shape": "C2-C3-O5-C6 51°; C3-O5-C6-C7 85°; O5-C6-C7-C8 -148°; C6-C7-C8-S9 -67°; C7-C8-S9-H24 -73°", "energy_above_the_lowest_kj_per_mol": 4.3}

## C#CC(=C)Oc1ccc(C)cc1C(F)(F)C(=O)Oc1nc[nH]n1

{"conformer": "1", "shape": "C2-C3-O5-C6 65°; C3-O5-C6-C7 9°; C11-C12-C13-F14 13°; C12-C13-C16-O17 138°; C13-C16-O18-C19 180°", "energy_above_the_lowest_kj_per_mol": 0.0}
{"conformer": "2", "shape": "C2-C3-O5-C6 64°; C3-O5-C6-C7 10°; C11-C12-C13-F14 14°; C12-C13-C16-O17 138°; C13-C16-O18-C19 -178°", "energy_above_the_lowest_kj_per_mol": 1.9}
{"conformer": "3", "shape": "C2-C3-O5-C6 -46°; C3-O5-C6-C7 -27°; C11-C12-C13-F14 110°; C12-C13-C16-O17 51°; C13-C16-O18-C19 -178°", "energy_above_the_lowest_kj_per_mol": 5.4}
{"conformer": "4", "shape": "C2-C3-O5-C6 -177°; C3-O5-C6-C7 77°; C11-C12-C13-F14 5°; C12-C13-C16-O17 -47°; C13-C16-O18-C19 177°", "energy_above_the_lowest_kj_per_mol": 9.2}

## C#CC(=C)c1cc(/N=C\c2cccnn2)c(NC(N)=O)cc1O

{"conformer": "1", "shape": "C2-C3-C5-C6 -17°; C6-C7-N8-C9 45°; N8-C9-C10-C11 41°; C7-C16-N17-C18 177°; C16-N17-C18-N19 176°", "energy_above_the_lowest_kj_per_mol": 0.0}
{"conformer": "2", "shape": "C2-C3-C5-C6 -143°; C6-C7-N8-C9 -51°; N8-C9-C10-C11 -38°; C7-C16-N17-C18 -174°; C16-N17-C18-N19 -176°", "energy_above_the_lowest_kj_per_mol": 0.4}
{"conformer": "3", "shape": "C2-C3-C5-C6 43°; C6-C7-N8-C9 -121°; N8-C9-C10-C11 47°; C7-C16-N17-C18 -153°; C16-N17-C18-N19 166°", "energy_above_the_lowest_kj_per_mol": 4.5}
{"conformer": "4", "shape": "C2-C3-C5-C6 40°; C6-C7-N8-C9 53°; N8-C9-C10-C11 33°; C7-C16-N17-C18 170°; C16-N17-C18-N19 178°", "energy_above_the_lowest_kj_per_mol": 4.7}

## C#CC(=C)c1cnnc([Si](C)(C)[C@@H](B(O)O)[Si](C)(C)C)c1SC

{"conformer": "1", "shape": "C2-C3-C5-C6 -116°; N8-C9-Si10-C11 122°; C9-Si10-C13-B14 73°; Si10-C13-B14-O15 97°; C13-B14-O15-H35 -178°; hydrogen bond O16-H···N8 1.98 Å", "energy_above_the_lowest_kj_per_mol": 0.0}
{"conformer": "2", "shape": "C2-C3-C5-C6 -52°; N8-C9-Si10-C11 -118°; C9-Si10-C13-B14 42°; Si10-C13-B14-O15 48°; C13-B14-O15-H35 179°", "energy_above_the_lowest_kj_per_mol": 10.4}
{"conformer": "3", "shape": "C2-C3-C5-C6 119°; N8-C9-Si10-C11 -139°; C9-Si10-C13-B14 72°; Si10-C13-B14-O15 76°; C13-B14-O15-H35 -178°", "energy_above_the_lowest_kj_per_mol": 27.6}

## C#C/C(=C/C=C/c1cncs1)NC(=O)C/N=C/[C@@H]1CCCSC1

{"conformer": "1", "shape": "C3-C4-C5-C6 178°; C5-C6-C7-C8 -177°; C2-C3-N12-C13 -24°; C3-N12-C13-O14 1°; N12-C13-C15-N16 26°; C17 on C18 equatorial; hydrogen bond N12-H···N16 2.13 Å", "energy_above_the_lowest_kj_per_mol": 0.0}
{"conformer": "2", "shape": "C3-C4-C5-C6 -179°; C5-C6-C7-C8 -20°; C2-C3-N12-C13 14°; C3-N12-C13-O14 0°; N12-C13-C15-N16 9°; C17 on C18 equatorial; hydrogen bond N12-H···N16 2.04 Å", "energy_above_the_lowest_kj_per_mol": 14.6}
{"conformer": "3", "shape": "C3-C4-C5-C6 32°; C5-C6-C7-C8 28°; C2-C3-N12-C13 10°; C3-N12-C13-O14 5°; N12-C13-C15-N16 0°; C17 on C18 equatorial; hydrogen bond N12-H···N16 2.12 Å", "energy_above_the_lowest_kj_per_mol": 16.6}
{"conformer": "4", "shape": "C3-C4-C5-C6 -177°; C5-C6-C7-C8 177°; C2-C3-N12-C13 22°; C3-N12-C13-O14 -7°; N12-C13-C15-N16 -23°; hydrogen bond N12-H···N16 2.01 Å", "energy_above_the_lowest_kj_per_mol": 28.8}
{"conformer": "5", "shape": "C3-C4-C5-C6 -173°; C5-C6-C7-C8 25°; C2-C3-N12-C13 38°; C3-N12-C13-O14 -4°; N12-C13-C15-N16 3°; hydrogen bond N12-H···N16 2.02 Å", "energy_above_the_lowest_kj_per_mol": 31.3}